Bonds broken and formed (calculated, gas phase, 298.15 K, bond dissociation enthalpies in kcal/mol, ±0.6 kcal/mol)

O=[N+]([O-])COC=CCCl + CCl → C + O=[N+]([O-])C(Cl)OC=CCCl
Broken: H-C in O=[N+]([O-])COC=CCCl 95.8, C-Cl in CCl 83.6
Formed: H-C in C 104.7, C-Cl in O=[N+]([O-])C(Cl)OC=CCCl 75.1
ΔH = 179.4 - 179.8 = -0.4 kcal/mol

O=[N+]([O-])COC=Cc1ccc(C(F)(F)F)cc1 + ClCl → Cl + O=[N+]([O-])COC=Cc1ccc(C(F)(F)F)cc1Cl
Broken: H-C in O=[N+]([O-])COC=Cc1ccc(C(F)(F)F)cc1 112.9, Cl-Cl in ClCl 57.8
Formed: H-Cl in Cl 103.0, C-Cl in O=[N+]([O-])COC=Cc1ccc(C(F)(F)F)cc1Cl 95.9
ΔH = 170.7 - 198.9 = -28.2 kcal/mol